Reaction enthalpies from bond strengths (computed, isolated molecules, 298.15 K, bond dissociation enthalpies in kJ/mol, machine-learned potential, ±2 kJ/mol)

NC(=O)C1COC(c2ccccc2)C1 + chlorine, ClCl → NC(=O)Cl + ClC1COC(c2ccccc2)C1; broken C-C in NC(=O)C1COC(c2ccccc2)C1 359.2, Cl-Cl in chlorine, ClCl 242.0; formed C-Cl in NC(=O)Cl 353.2, C-Cl in ClC1COC(c2ccccc2)C1 348.0; ΔH 601.2 - 701.2 = -100.0 kJ/mol

O=CCC=O + hydrogen fluoride, F → O=CF + acetaldehyde, CC=O; broken C-C in O=CCC=O 309.6, F-H in hydrogen fluoride, F 570.3; formed C-F in O=CF 504.0, C-H in acetaldehyde, CC=O 398.6; ΔH 879.9 - 902.6 = -22.7 kJ/mol